## Enthalpies of homolysis (calculated, gas phase, 298.15 K, some bonds left out, ±0.5 kcal/mol)

### CC#CCCOC(C)=O

bond,radicals formed,enthalpy of homolysis (kcal/mol)
C-C,methyl radical ([CH3]) + [C]#CCCOC(C)=O,125.6
C-C,[C]#CC + [CH2]COC(C)=O,125.0
C-C,[CH2]C#CC + [CH2]OC(C)=O,78.0
C-O,[CH2]CC#CC + CC([O])=O,89.8
C-O,CC#CCC[O] + acetyl radical (C[C]=O),99.5
C-C,CC#CCCO[C]=O + methyl radical ([CH3]),94.2
C-H,[CH2]C#CCCOC(C)=O + hydrogen atom ([H]),91.1
C-H,CC#C[CH]COC(C)=O + hydrogen atom ([H]),89.4
C-H,CC#CC[CH]OC(C)=O + hydrogen atom ([H]),99.1
C-H,[CH2]C(=O)OCCC#CC + hydrogen atom ([H]),98.5

### CC#CC1=CC1SC

bond,radicals formed,enthalpy of homolysis (kcal/mol)
C-C,[C]#CC + CSC1[C]=C1,135.3
C-S,CC#CC1=C[CH]1 + C[S],74.0
C-S,CC#CC1=CC1[S] + methyl radical ([CH3]),70.7
C-H,[CH2]C#CC1=CC1SC + hydrogen atom ([H]),87.5
C-H,CC#CC1=[C]C1SC + hydrogen atom ([H]),105.3
C-H,CC#CC1=C[C]1SC + hydrogen atom ([H]),94.5
C-H,[CH2]SC1C=C1C#CC + hydrogen atom ([H]),93.8

### N#CC1CCC(C=O)C1

bond,radicals formed,enthalpy of homolysis (kcal/mol)
C-C,[C]#N + O=CC1C[CH]CC1,118.0
C-C,N#CC1C[CH]CC1 + formyl radical ([CH]=O),80.4
C-H,N#C[C]1CCC(C=O)C1 + hydrogen atom ([H]),89.1
C-H,N#CC1[CH]CC(C=O)C1 + hydrogen atom ([H]),98.2
C-H,N#CC1C[CH]C(C=O)C1 + hydrogen atom ([H]),96.9
C-H,N#CC1CC[C](C=O)C1 + hydrogen atom ([H]),87.1
C-H,N#CC1CCC([C]=O)C1 + hydrogen atom ([H]),90.1
C-H,N#CC1[CH]C(C=O)CC1 + hydrogen atom ([H]),98.5

### COC1CCN(C#N)C1

bond,radicals formed,enthalpy of homolysis (kcal/mol)
C-O,methyl radical ([CH3]) + N#CN1CCC([O])C1,84.8
C-O,methoxy radical (C[O]) + N#CN1C[CH]CC1,85.4
C-N,COC1CC[N]C1 + [C]#N,109.3
C-H,[CH2]OC1CCN(C#N)C1 + hydrogen atom ([H]),96.2
C-H,CO[C]1CCN(C#N)C1 + hydrogen atom ([H]),95.9
C-H,COC1[CH]CN(C#N)C1 + hydrogen atom ([H]),101.0
C-H,COC1C[CH]N(C#N)C1 + hydrogen atom ([H]),94.2
C-H,COC1[CH]N(C#N)CC1 + hydrogen atom ([H]),92.3

### CC(C)CCC(C)(C)C

bond,radicals formed,enthalpy of homolysis (kcal/mol)
C-C,methyl radical ([CH3]) + C[CH]CCC(C)(C)C,87.9
C-C,isopropyl radical (C[CH]C) + [CH2]CC(C)(C)C,86.4
C-C,[CH2]C(C)C + [CH2]C(C)(C)C,88.4
C-C,[CH2]CC(C)C + tert-butyl radical (C[C](C)C),85.5
C-C,C[C](C)CCC(C)C + methyl radical ([CH3]),86.6
C-H,[CH2]C(C)CCC(C)(C)C + hydrogen atom ([H]),101.7
C-H,C[C](C)CCC(C)(C)C + hydrogen atom ([H]),96.6
C-H,CC(C)[CH]CC(C)(C)C + hydrogen atom ([H]),98.0
C-H,CC(C)C[CH]C(C)(C)C + hydrogen atom ([H]),98.7
C-H,[CH2]C(C)(C)CCC(C)C + hydrogen atom ([H]),101.9

### CSc1ncsn1

bond,radicals formed,enthalpy of homolysis (kcal/mol)
C-S,methyl radical ([CH3]) + [S]c1ncsn1,75.6
C-S,C[S] + [c]1ncsn1,90.1
C-H,[CH2]Sc1ncsn1 + hydrogen atom ([H]),95.5
C-H,CSc1n[c]sn1 + hydrogen atom ([H]),112.7

### C1CC2CCC2C1

bond,radicals formed,enthalpy of homolysis (kcal/mol)
C-H,[CH]1CC2CCC2C1 + hydrogen atom ([H]),99.1
C-H,[CH]1CCC2CCC12 + hydrogen atom ([H]),97.8
C-H,C1C[C]2CCC2C1 + hydrogen atom ([H]),102.1
C-H,[CH]1CC2CCCC12 + hydrogen atom ([H]),99.0

### CC(S)C[N+](=O)[O-]

bond,radicals formed,enthalpy of homolysis (kcal/mol)
C-C,methyl radical ([CH3]) + O=[N+]([O-])C[CH]S,83.5
C-S,C[CH]C[N+](=O)[O-] + sulfanyl radical ([SH]),73.1
C-C,C[CH]S + [CH2][N+](=O)[O-],84.0
C-H,[CH2]C(S)C[N+](=O)[O-] + hydrogen atom ([H]),101.3
C-H,C[C](S)C[N+](=O)[O-] + hydrogen atom ([H]),92.0
S-H,CC([S])C[N+](=O)[O-] + hydrogen atom ([H]),88.1
C-H,CC(S)[CH][N+](=O)[O-] + hydrogen atom ([H]),95.4
C-N,[CH2]C(C)S + O=[N+][O-],60.4